Computed bond dissociation enthalpies (gas phase, 298.15 K, some bonds left out, from a machine-learned potential, ±0.5 kcal/mol):

O=C=C(F)CCF

bond	radicals formed	bond dissociation enthalpy (kcal/mol)
C-C	[CH2]C(F)=C=O + [CH2]F	68.9
C-H	O=C=C(F)[CH]CF + hydrogen atom, [H]	79.3
C-C	O=C=[C]F + [CH2]CF	93.5
C-H	O=C=C(F)C[CH]F + hydrogen atom, [H]	100.1
C-F	O=C=[C]CCF + fluorine atom, [F]	100.3
C-F	[CH2]CC(F)=C=O + fluorine atom, [F]	112.9

CC=CC(=O)CCC

bond	radicals formed	bond dissociation enthalpy (kcal/mol)
C-C	CC=C[C]=O + [CH2]CC	83.0
C-C	[CH2]C(=O)C=CC + ethyl radical, [CH2]C	83.1
C-H	[CH2]C=CC(=O)CCC + hydrogen atom, [H]	84.8
C-C	[CH2]CC(=O)C=CC + methyl radical, [CH3]	89.3
C-H	CC=CC(=O)[CH]CC + hydrogen atom, [H]	91.5
C-C	[CH]=CC + CCC[C]=O	96.6
C-H	C[CH]CC(=O)C=CC + hydrogen atom, [H]	98.8
C-H	[CH2]CCC(=O)C=CC + hydrogen atom, [H]	101.4
C-C	methyl radical, [CH3] + [CH]=CC(=O)CCC	102.0
C-H	C[C]=CC(=O)CCC + hydrogen atom, [H]	107.4
C-H	CC=[C]C(=O)CCC + hydrogen atom, [H]	109.9

COP(=O)(CC1CCC1)OC

bond	radicals formed	bond dissociation enthalpy (kcal/mol)
C-O	methyl radical, [CH3] + COP([O])(=O)CC1CCC1	89.4
C-C	[CH2]P(=O)(OC)OC + [CH]1CCC1	91.2
C-P	CO[P](=O)OC + [CH2]C1CCC1	91.2
C-H	COP(=O)(C[C]1CCC1)OC + hydrogen atom, [H]	97.3
C-H	COP(=O)([CH]C1CCC1)OC + hydrogen atom, [H]	98.3
C-H	[CH2]OP(=O)(CC1CCC1)OC + hydrogen atom, [H]	98.3
C-H	COP(=O)(CC1C[CH]C1)OC + hydrogen atom, [H]	100.2
C-H	COP(=O)(CC1[CH]CC1)OC + hydrogen atom, [H]	100.5
O-P	methoxy radical, C[O] + CO[P](=O)CC1CCC1	109.2

N#CCC(O)Cl

bond	radicals formed	bond dissociation enthalpy (kcal/mol)
C-C	[CH2]C#N + O[CH]Cl	78.9
C-Cl	N#CC[CH]O + chlorine atom, [Cl]	82.5
C-H	N#C[CH]C(O)Cl + hydrogen atom, [H]	94.5
C-H	N#CC[C](O)Cl + hydrogen atom, [H]	95.4
C-O	N#CC[CH]Cl + hydroxyl radical, [OH]	96.2
O-H	N#CCC([O])Cl + hydrogen atom, [H]	108.1
C-C	[C]#N + [CH2]C(O)Cl	118.4

CC(C)CO[N+](=O)[O-]

bond	radicals formed	bond dissociation enthalpy (kcal/mol)
N-O	CC(C)C[O] + O=[N+][O-]	41.5
C-O	[CH2]C(C)C + [O][N+](=O)[O-]	84.0
C-C	methyl radical, [CH3] + C[CH]CO[N+](=O)[O-]	88.9
C-C	isopropyl radical, C[CH]C + [CH2]O[N+](=O)[O-]	89.2
C-H	C[C](C)CO[N+](=O)[O-] + hydrogen atom, [H]	96.9
C-H	[CH2]C(C)CO[N+](=O)[O-] + hydrogen atom, [H]	102.1

C#Cc1ccnnc1C=O

bond	radicals formed	bond dissociation enthalpy (kcal/mol)
C-C	C#Cc1[c]nncc1 + formyl radical, [CH]=O	92.5
C-H	C#Cc1ccnnc1[C]=O + hydrogen atom, [H]	93.3
C-H	C#Cc1c[c]nnc1C=O + hydrogen atom, [H]	109.9
C-H	C#Cc1[c]cnnc1C=O + hydrogen atom, [H]	113.5
C-H	[C]#Cc1ccnnc1C=O + hydrogen atom, [H]	133.2
C-C	[C]#C + O=Cc1[c]ccnn1	136.7